# Acidities, computed (isolated molecules, 298.15 K, machine-learned potential, ±0.5 kcal/mol)

## C#CC1CCCCC1C

ion formed: atom | deprotonation enthalpy (kcal/mol)
[C-]#CC1CCCCC1C: C | 378.2

## CC(=O)N1CCOCC1

[CH2-]C(=O)N1CCOCC1: C | 371.8

## Nc1ccncc1

[NH-]c1ccncc1: N | 357.6